Enthalpies of isomers of C9H18 (calculated, gas phase, 298.15 K, from a machine-learned potential, ±0.8 kJ/mol):

isomer	relative enthalpy (kJ/mol)
CC[C@@H]1CC[C@@H](C)CC1	0
CC[C@@H]1CC[C@H](C)CC1	7